## Calculated conformers (isolated molecules, atoms numbered as in the SMILES, hydrogens last, from a machine-learned potential, ±0.1 kcal/mol)

### OCCCOCC1CCC1

conformer	shape	ΔE (kcal/mol)
1	H11-O1-C2-C3 -45°; O1-C2-C3-C4 72°; C2-C3-C4-O5 -59°; C3-C4-O5-C6 178°; C4-O5-C6-C7 -178°; hydrogen bond O1-H···O5 1.97 Å	0.00
2	H11-O1-C2-C3 46°; O1-C2-C3-C4 -73°; C2-C3-C4-O5 59°; C3-C4-O5-C6 -180°; C4-O5-C6-C7 178°; hydrogen bond O1-H···O5 1.98 Å	0.18
3	H11-O1-C2-C3 45°; O1-C2-C3-C4 -73°; C2-C3-C4-O5 58°; C3-C4-O5-C6 -179°; C4-O5-C6-C7 175°; hydrogen bond O1-H···O5 1.96 Å	0.51
4	H11-O1-C2-C3 -43°; O1-C2-C3-C4 72°; C2-C3-C4-O5 -63°; C3-C4-O5-C6 173°; C4-O5-C6-C7 -82°; hydrogen bond O1-H···O5 1.98 Å	0.67
5	H11-O1-C2-C3 -67°; O1-C2-C3-C4 -63°; C2-C3-C4-O5 -65°; C3-C4-O5-C6 178°; C4-O5-C6-C7 -178°	1.85

### O=S(=O)(c1ccccc1)[C@H]1CCN[C@H]2CCCS[C@H]2C1

conformer	shape	ΔE (kcal/mol)
1	O1-S2-C4-C5 -23°; O1-S2-C10-C11 52°; N13 on C14 axial; C20 on C19 equatorial	0.00
2	O1-S2-C4-C5 -13°; O1-S2-C10-C11 -71°; N13 on C14 axial; C20 on C19 equatorial	0.35
3	O1-S2-C4-C5 144°; O1-S2-C10-C11 176°; N13 on C14 axial; C20 on C19 equatorial	0.58
4	O1-S2-C4-C5 -154°; O1-S2-C10-C11 -175°; N13 on C14 equatorial; C20 on C19 axial	3.01
5	O1-S2-C4-C5 -19°; O1-S2-C10-C11 48°; N13 on C14 axial; C20 on C19 equatorial	3.21

### O=S(=O)(c1ccccc1)[C@H]1CCN[C@H]2CCCS[C@@H]2C1

conformer	shape	ΔE (kcal/mol)
1	O1-S2-C4-C5 25°; O1-S2-C10-C11 -178°; N13 on C14 equatorial; C20 on C19 equatorial	0.00
2	O1-S2-C4-C5 -152°; O1-S2-C10-C11 50°; N13 on C14 equatorial; C20 on C19 equatorial; hydrogen bond N13-H···O3 2.13 Å	0.95
3	O1-S2-C4-C5 158°; O1-S2-C10-C11 -68°; N13 on C14 equatorial; C20 on C19 equatorial	1.25
4	O1-S2-C4-C5 -156°; O1-S2-C10-C11 -179°; N13 on C14 equatorial; C20 on C19 equatorial	1.68
5	O1-S2-C4-C5 -166°; O1-S2-C10-C11 -59°; N13 on C14 equatorial; C20 on C19 equatorial; hydrogen bond N13-H···O1 2.11 Å	1.82